Deprotonation enthalpies, computed (isolated molecules, 298.15 K, machine-learned potential, ±1.6 kJ/mol)

SCC1CO1:

ion formed,atom,deprotonation enthalpy (kJ/mol)
[S-]CC1CO1,S,1458

SCCCl:

ion formed,atom,deprotonation enthalpy (kJ/mol)
[S-]CCCl,S,1440

SCCl:

ion formed,atom,deprotonation enthalpy (kJ/mol)
[S-]CCl,S,1426